# Computed bonds broken and formed (isolated molecules, 298.15 K, bond dissociation enthalpies in kJ/mol, ±2 kJ/mol)

O=NOCC(=O)NCF + O -> ONCF + O=CCON=O
Broken: N-C in O=NOCC(=O)NCF 410, O-H in O 496
Formed: N-O in ONCF 266, C-H in O=CCON=O 374
ΔH = 906 - 640 = 266 kJ/mol